**Conformers, computed (gas phase, atoms numbered as in the SMILES, hydrogens last, ±0.1 kcal/mol)**

CN(C)[C@H]1CCS[C@]2(O)CCNC[C@]12NC(=O)c1nnno1

| conformer | shape | relative energy (kcal/mol) |
| --- | --- | --- |
| 1 | C1-N2-C4-C5 165°; S7-C8-O9-H34 74°; C13-C14-N15-C16 -51°; C14-N15-C16-O17 -7°; N15-C16-C18-N19 5°; N2 on C4 axial; O9 on C8 axial; C10 on C8 equatorial; C13 on C14 axial; N15 on C14 equatorial; S7 on C8 axial; O9 on C8 equatorial; N15 on C14 axial; C4 on C14 equatorial; hydrogen bond O9-H···N2 1.93 Å | 0.00 |
| 2 | C1-N2-C4-C5 93°; S7-C8-O9-H34 -52°; C13-C14-N15-C16 -68°; C14-N15-C16-O17 34°; N15-C16-C18-N19 -178° | 4.06 |
| 3 | C1-N2-C4-C5 -36°; S7-C8-O9-H34 -67°; C13-C14-N15-C16 -25°; C14-N15-C16-O17 -9°; N15-C16-C18-N19 -178°; N2 on C4 equatorial; O9 on C8 equatorial; C10 on C8 axial; C13 on C14 equatorial; N15 on C14 axial; S7 on C8 equatorial; O9 on C8 axial; N15 on C14 equatorial; C4 on C14 axial | 4.14 |
| 4 | C1-N2-C4-C5 144°; S7-C8-O9-H34 96°; C13-C14-N15-C16 51°; C14-N15-C16-O17 6°; N15-C16-C18-N19 173°; N2 on C4 equatorial; O9 on C8 equatorial; C10 on C8 axial; C13 on C14 equatorial; N15 on C14 axial; S7 on C8 equatorial; O9 on C8 axial; N15 on C14 equatorial; C4 on C14 axial; hydrogen bond O9-H···O17 1.78 Å | 6.41 |
| 5 | C1-N2-C4-C5 -32°; S7-C8-O9-H34 -54°; C13-C14-N15-C16 -32°; C14-N15-C16-O17 3°; N15-C16-C18-N19 6° | 8.46 |

CN(C)[C@H]1CCS[C@]2(O)CCNC[C@@]12NC(=O)c1nnno1

| conformer | shape | relative energy (kcal/mol) |
| --- | --- | --- |
| 1 | C1-N2-C4-C5 -39°; S7-C8-O9-H34 -45°; C13-C14-N15-C16 61°; C14-N15-C16-O17 -3°; N15-C16-C18-N19 -2° | 0.00 |
| 2 | C1-N2-C4-C5 96°; S7-C8-O9-H34 -175°; C13-C14-N15-C16 56°; C14-N15-C16-O17 -6°; N15-C16-C18-N19 -4°; hydrogen bond O9-H···N12 1.92 Å | 2.33 |
| 3 | C1-N2-C4-C5 -62°; S7-C8-O9-H34 -159°; C13-C14-N15-C16 53°; C14-N15-C16-O17 3°; N15-C16-C18-N19 -2° | 4.28 |
| 4 | C1-N2-C4-C5 -44°; S7-C8-O9-H34 -47°; C13-C14-N15-C16 146°; C14-N15-C16-O17 -1°; N15-C16-C18-N19 168°; hydrogen bond N15-H···N12 2.02 Å | 4.54 |

CN(C)[C@H]1CCS[C@@]2(O)CCNC[C@]12NC(=O)c1nnno1

| conformer | shape | relative energy (kcal/mol) |
| --- | --- | --- |
| 1 | C1-N2-C4-C5 -74°; S7-C8-O9-H34 57°; C13-C14-N15-C16 -16°; C14-N15-C16-O17 1°; N15-C16-C18-N19 3°; N2 on C4 equatorial; O9 on C8 axial; C10 on C8 equatorial; C13 on C14 equatorial; N15 on C14 axial; S7 on C8 equatorial; O9 on C8 axial; N15 on C14 axial; C4 on C14 equatorial; hydrogen bond N12-H···O17 2.25 Å | 0.00 |
| 2 | C1-N2-C4-C5 88°; S7-C8-O9-H34 59°; C13-C14-N15-C16 -22°; C14-N15-C16-O17 0°; N15-C16-C18-N19 174°; N2 on C4 equatorial; O9 on C8 axial; C10 on C8 equatorial; C13 on C14 equatorial; N15 on C14 axial; S7 on C8 equatorial; O9 on C8 axial; N15 on C14 axial; C4 on C14 equatorial | 1.79 |
| 3 | C1-N2-C4-C5 -74°; S7-C8-O9-H34 59°; C13-C14-N15-C16 -16°; C14-N15-C16-O17 -1°; N15-C16-C18-N19 176°; N2 on C4 equatorial; O9 on C8 axial; C10 on C8 equatorial; C13 on C14 equatorial; N15 on C14 axial; S7 on C8 equatorial; O9 on C8 axial; N15 on C14 axial; C4 on C14 equatorial; hydrogen bond N12-H···O17 2.27 Å | 2.74 |
| 4 | C1-N2-C4-C5 85°; S7-C8-O9-H34 54°; C13-C14-N15-C16 13°; C14-N15-C16-O17 145°; N15-C16-C18-N19 -41°; N2 on C4 equatorial; O9 on C8 axial; C10 on C8 equatorial; C13 on C14 equatorial; N15 on C14 axial; S7 on C8 equatorial; O9 on C8 axial; N15 on C14 axial; C4 on C14 equatorial | 3.76 |
| 5 | C1-N2-C4-C5 -59°; S7-C8-O9-H34 45°; C13-C14-N15-C16 -30°; C14-N15-C16-O17 -13°; N15-C16-C18-N19 0° | 6.21 |